# Bond strengths (calculated, isolated molecules, 298.15 K, some bonds left out, from a machine-learned potential, ±1.8 kJ/mol)

## C1=NC1c1ccco1

bond: radicals formed, bond dissociation enthalpy (kJ/mol)
C-H: C1=N[C]1c1ccco1 + hydrogen atom ([H]), 403.4
C-C: [CH]1C=N1 + [c]1ccco1, 488.1
C-H: [c]1coc(C2C=N2)c1 + hydrogen atom ([H]), 501.6
C-H: [c]1ccc(C2C=N2)o1 + hydrogen atom ([H]), 502.4
C-H: [c]1ccoc1C1C=N1 + hydrogen atom ([H]), 503.0

## C1=NC1c1cccs1

C-H: C1=N[C]1c1cccs1 + hydrogen atom ([H]), 398.1
C-C: [CH]1C=N1 + [c]1cccs1, 473.3
C-H: [c]1csc(C2C=N2)c1 + hydrogen atom ([H]), 482.8
C-H: [c]1ccsc1C1C=N1 + hydrogen atom ([H]), 485.0
C-H: [c]1ccc(C2C=N2)s1 + hydrogen atom ([H]), 493.1

## C=C(C)C1C=N1

C-H: [CH2]C(=C)C1C=N1 + hydrogen atom ([H]), 367.7
C-H: C=C(C)C1[C]=N1 + hydrogen atom ([H]), 394.3
C-H: C=C(C)[C]1C=N1 + hydrogen atom ([H]), 396.7
C-C: C=[C]C1C=N1 + methyl radical ([CH3]), 412.9
C-C: C=[C]C + [CH]1C=N1, 435.0
C-H: [CH]=C(C)C1C=N1 + hydrogen atom ([H]), 472.0

## C=CC1C=N1

C-H: C=C[C]1C=N1 + hydrogen atom ([H]), 392.7
C-C: vinyl radical ([CH]=C) + [CH]1C=N1, 446.1
C-H: C=[C]C1C=N1 + hydrogen atom ([H]), 451.4
C-H: [CH]=CC1C=N1 + hydrogen atom ([H]), 467.7